## Bond dissociation enthalpies (calculated, gas phase, 298.15 K, some bonds left out, machine-learned potential, ±1.9 kJ/mol)

### NC=[O+][O-]

bond	radicals formed	bond dissociation enthalpy (kJ/mol)
N-H	[NH]C=[O+][O-] + [H]	329
C-H	N[C]=[O+][O-] + [H]	436

### COCNC(=O)C(N)NC(C)=O

bond	radicals formed	bond dissociation enthalpy (kJ/mol)
C-N	COCNC(=O)[CH]NC(C)=O + [NH2]	323
C-O	C[O] + [CH2]NC(=O)C(N)NC(C)=O	343
C-H	COCNC(=O)[C](N)NC(C)=O + [H]	344
C-O	[CH3] + CC(=O)NC(N)C(=O)NC[O]	355
C-C	COCN[C]=O + CC(=O)N[CH]N	361
C-C	COCNC(=O)C(N)N[C]=O + [CH3]	374
C-N	COCNC(=O)[CH]N + CC([NH])=O	383
C-H	CO[CH]NC(=O)C(N)NC(C)=O + [H]	399
C-H	[CH2]OCNC(=O)C(N)NC(C)=O + [H]	407
C-H	[CH2]C(=O)NC(N)C(=O)NCOC + [H]	411
C-N	COCNC(=O)C([NH])N + C[C]=O	412
C-N	[CH2]OC + CC(=O)NC(N)C([NH])=O	420
N-H	COCNC(=O)C([NH])NC(C)=O + [H]	433
C-N	COC[NH] + CC(=O)NC(N)[C]=O	437
N-H	COCNC(=O)C(N)[N]C(C)=O + [H]	458
N-H	COC[N]C(=O)C(N)NC(C)=O + [H]	485